**Calculated proton affinities (gas phase, 298.15 K, from a machine-learned potential, ±2 kJ/mol)**

CC(=O)OCCCCC#N

{"ion_formed": "CC(=[OH+])OCCCCC#N", "atom": "O", "proton_affinity_kj_per_mol": 869}
{"ion_formed": "CC(=O)OCCCCC#[NH+]", "atom": "N", "proton_affinity_kj_per_mol": 815}
{"ion_formed": "CC(=O)[OH+]CCCCC#N", "atom": "O", "proton_affinity_kj_per_mol": 801}

S=C(NCl)NC1CCC1

{"ion_formed": "[SH+]=C(NCl)NC1CCC1", "atom": "S", "proton_affinity_kj_per_mol": 896}

N#Cc1cc(Br)no1

{"ion_formed": "N#Cc1cc(Br)[nH+]o1", "atom": "N", "proton_affinity_kj_per_mol": 784}
{"ion_formed": "[NH+]#Cc1cc(Br)no1", "atom": "N", "proton_affinity_kj_per_mol": 736}